Bonds broken and formed (computed, isolated molecules, 298.15 K, bond dissociation enthalpies in kcal/mol, ±0.5 kcal/mol)

CN(CO)C(=O)CC(F)(F)F + [H][H] (hydrogen) -> CC(F)(F)F + CN(C=O)CO: ΔH -11.0 kcal/mol
  broken: C-C in CN(CO)C(=O)CC(F)(F)F 86.1, H-H in [H][H] (hydrogen) 104.1
  formed: C-H in CC(F)(F)F 106.1, C-H in CN(C=O)CO 95.1